Conformers, calculated (isolated molecules, atoms numbered as in the SMILES, hydrogens last, machine-learned potential, ±0.004 eV)

CC(C)c1cccc(/C=C/[C@@H]2C[C@]2(C(F)F)C(F)(F)F)c1

| conformer | shape | ΔE (eV) |
| --- | --- | --- |
| 1 | C1-C2-C4-C5 66°; C7-C8-C9-C10 175°; C9-C10-C11-C12 -151°; C12-C13-C14-F15 29°; C12-C13-C17-F18 -140° | 0.000 |
| 2 | C1-C2-C4-C5 -119°; C7-C8-C9-C10 175°; C9-C10-C11-C12 -152°; C12-C13-C14-F15 29°; C12-C13-C17-F18 -140° | 0.000 |
| 3 | C1-C2-C4-C5 58°; C7-C8-C9-C10 160°; C9-C10-C11-C12 -30°; C12-C13-C14-F15 30°; C12-C13-C17-F18 -136° | 0.035 |
| 4 | C1-C2-C4-C5 -119°; C7-C8-C9-C10 177°; C9-C10-C11-C12 -26°; C12-C13-C14-F15 149°; C12-C13-C17-F18 -16° | 0.038 |
| 5 | C1-C2-C4-C5 -124°; C7-C8-C9-C10 -16°; C9-C10-C11-C12 -31°; C12-C13-C14-F15 -66°; C12-C13-C17-F18 -19° | 0.067 |

CC(C)[C@@H](S)NC(=O)c1ccccc1

| conformer | shape | ΔE (eV) |
| --- | --- | --- |
| 1 | C1-C2-C4-S5 -64°; C2-C4-S5-H23 -167°; C2-C4-N6-C7 119°; C4-N6-C7-O8 -6°; N6-C7-C9-C10 22° | 0.000 |
| 2 | C1-C2-C4-S5 -63°; C2-C4-S5-H23 -167°; C2-C4-N6-C7 109°; C4-N6-C7-O8 -6°; N6-C7-C9-C10 155° | 0.004 |
| 3 | C1-C2-C4-S5 172°; C2-C4-S5-H23 -167°; C2-C4-N6-C7 112°; C4-N6-C7-O8 -6°; N6-C7-C9-C10 178° | 0.014 |
| 4 | C1-C2-C4-S5 70°; C2-C4-S5-H23 -161°; C2-C4-N6-C7 86°; C4-N6-C7-O8 -2°; N6-C7-C9-C10 -159° | 0.020 |
| 5 | C1-C2-C4-S5 60°; C2-C4-S5-H23 40°; C2-C4-N6-C7 104°; C4-N6-C7-O8 -8°; N6-C7-C9-C10 -160° | 0.056 |

C[S@@](=O)[C@H]1[C@@H]2[C@@H](Oc3ccccc3)[C@@H]21

| conformer | shape | ΔE (eV) |
| --- | --- | --- |
| 1 | C1-S2-C4-C5 -151°; C5-C6-O7-C8 -91°; C6-O7-C8-C9 11° | 0.000 |
| 2 | C1-S2-C4-C5 -151°; C5-C6-O7-C8 158°; C6-O7-C8-C9 171° | 0.000 |
| 3 | C1-S2-C4-C5 92°; C5-C6-O7-C8 157°; C6-O7-C8-C9 -10° | 0.035 |
| 4 | C1-S2-C4-C5 89°; C5-C6-O7-C8 -92°; C6-O7-C8-C9 10° | 0.037 |

COC(=O)CC(C)(OC)OC

| conformer | shape | ΔE (eV) |
| --- | --- | --- |
| 1 | C1-O2-C3-O4 1°; O2-C3-C5-C6 104°; C3-C5-C6-C7 66°; C5-C6-O8-C9 -177°; C5-C6-O10-C11 -61° | 0.000 |
| 2 | C1-O2-C3-O4 1°; O2-C3-C5-C6 92°; C3-C5-C6-C7 -66°; C5-C6-O8-C9 179°; C5-C6-O10-C11 56° | 0.014 |
| 3 | C1-O2-C3-O4 3°; O2-C3-C5-C6 113°; C3-C5-C6-C7 68°; C5-C6-O8-C9 178°; C5-C6-O10-C11 59° | 0.037 |
| 4 | C1-O2-C3-O4 2°; O2-C3-C5-C6 93°; C3-C5-C6-C7 -51°; C5-C6-O8-C9 -58°; C5-C6-O10-C11 -177° | 0.092 |